## Calculated reaction energies (isolated molecules, 298.15 K, ±0.8 kcal/mol)

reaction: ΔH (kcal/mol) | Gibbs energy of reaction (kcal/mol) | log10 K
COc1ccc([SiH2]CC=O)cc1 + hydrogen, [H][H] ⇌ COc1ccc([SiH2]CCO)cc1: -14.3 | -5.9 | 4.3
COc1ccc([SiH2]CC=O)cc1 + methanol, CO ⇌ COc1ccc([SiH2]CC(O)OC)cc1: -11.9 | 1.7 | -1.2
COc1ccc([SiH2]C[N+](=O)[O-])cc1 + chlorine, ClCl ⇌ COc1ccc([SiH2]C(Cl)[N+](=O)[O-])cc1 + hydrogen chloride, Cl: -23.7 | -22.8 | 16.7
COc1ccc([SiH2]C[N+](=O)[O-])cc1 + chlorine, ClCl ⇌ COc1ccc([SiH2]C[N+](=O)[O-])cc1Cl + hydrogen chloride, Cl: -27.0 | -26.2 | 19.2